# Geometry (computed, isolated molecules, Å, at the energy minimum)

## c1ncc(S[C@]2(CN3CCC3)COC[C@H]3CCC[C@@H]3C2)cn1, C17H25N3OS

Rotational constants (GHz): 0.288, 0.235, 0.154

47
C17H25N3OS
O -1.5340 0.6704 -0.9662
C 3.9799 0.3633 -1.8316
C 0.0946 -0.6863 1.0206
C -2.1428 -0.5742 -1.2691
H 2.7399 0.0436 0.6502
N -2.5957 2.2898 3.1788
H 0.2686 -3.6250 1.2832
H -1.7253 -0.9663 -2.2058
C -2.5042 -2.9892 -0.5318
H 0.0653 -2.1034 -0.6254
H -0.6756 -0.2781 1.6779
H -4.3269 3.2086 2.5613
C -0.8204 2.3465 1.5792
H -2.3223 -3.1834 -1.5912
H 0.1535 -0.0812 -1.8831
C -1.6652 3.0685 0.7372
H 5.4216 2.0926 -1.7357
C -3.3106 2.9656 2.2818
S 0.8461 1.9679 1.1442
N -2.9121 3.3833 1.0787
H 0.9001 -1.0407 1.6705
H 2.0628 -0.9906 -0.6135
H 0.1463 1.6437 -1.5560
N 2.6794 0.8349 -1.3150
H -1.1815 -4.7068 -0.2840
C 2.1060 0.0425 -0.2532
H -2.5058 -1.2296 0.7190
C 3.2948 2.1437 -0.9906
C -0.6800 -3.1174 1.1097
C -1.3459 1.9902 2.8162
H 2.6561 3.0076 -1.1563
H 3.6814 2.1709 0.0362
H -1.0828 -2.8336 2.0857
H -3.5780 -3.0723 -0.3726
H 3.9202 -0.2797 -2.7084
H -2.3368 -4.5414 1.0200
H -3.1982 -0.3592 -1.4354
C 4.4042 1.8299 -2.0070
H 4.5745 -0.1319 -1.0524
C -1.9757 -1.5972 -0.1672
H -0.7392 1.4505 3.5331
H 4.1699 2.2070 -2.9984
C -1.6959 -3.9797 0.3431
H -1.3216 3.3962 -0.2353
C -0.1314 0.6755 -1.1443
C -0.5292 -1.8539 0.2636
C 0.6720 0.4282 0.1398

## c1ncc(S[C@]2(CN3CCC3)COC[C@@H]3CCC[C@@H]3C2)cn1, C17H25N3OS

Rotational constants (GHz): 0.352, 0.220, 0.165

47
C17H25N3OS
C 2.3214 -3.5704 2.1166
C 1.0903 -3.2370 0.2540
H -1.0295 1.7118 -1.5568
C 2.7377 -1.6869 0.9401
H -2.5774 -2.4948 1.4712
H -0.7506 -1.5902 2.5930
C -1.9501 0.3185 0.7674
H 1.9285 1.3093 0.0411
C -1.4631 0.4238 2.2257
H -4.0062 0.1730 1.4007
C -1.0133 -0.4930 -0.1377
H 0.3224 -3.5803 -0.4291
C 1.7473 -2.0334 0.0221
H -1.8208 -0.9894 3.8433
H -1.5837 -0.8695 -0.9919
C 0.3968 3.0346 -3.3054
H 1.3862 0.7178 -4.0011
H 1.7157 2.9116 -5.1288
H 3.3015 -0.7712 0.8195
C 0.9035 1.1079 0.3455
H 0.3806 2.0700 0.3831
C -0.1935 1.0906 -1.8926
H 0.1481 3.9902 -2.8463
N 0.8371 1.9884 -2.3610
H -3.6894 -1.8224 2.6420
O 0.9310 0.5240 1.6333
H -3.6404 -0.8852 0.0418
H 2.4905 3.5668 -3.6643
C -3.2438 -0.4800 0.9727
H -0.1281 2.1097 2.3920
H -0.5741 0.4427 -2.7001
H 2.5518 -4.1909 2.9722
C 1.7358 2.8840 -4.0442
H 2.7636 1.1682 -2.9637
H -2.1770 1.0747 2.7433
N 3.0324 -2.4482 1.9910
C 1.8128 1.5062 -3.3673
H -2.1529 1.3017 0.3349
S 1.3754 -1.0405 -1.3873
H -0.6843 -1.3695 0.4188
C -1.6526 -1.0012 2.7673
H -0.4414 2.6978 -3.9296
C -2.8563 -1.5763 1.9864
N 1.3654 -4.0153 1.3031
H 0.2254 0.7801 3.4992
C 0.2163 0.2241 -0.6965
C -0.0891 1.0183 2.4824

## c1ncc(S[C@]23CCCC[C@H]2OCC3)cn1, C12H16N2OS

Rotational constants (GHz): 1.004, 0.323, 0.288

32
C12H16N2OS
C -2.1425 -0.0170 -1.0435
H -1.8104 2.0640 -1.4872
H -0.9841 -0.8196 1.7295
H -2.9205 -1.9596 -0.5357
H 3.6018 1.6200 -0.9794
H 1.0246 -2.7361 2.2817
H 1.5506 -2.1215 -0.6763
H -0.4169 1.4670 0.5598
C 1.7204 -1.1663 -0.1613
C 0.5558 0.9732 0.5119
O 2.1603 -1.4097 1.1684
C 0.3650 -0.4690 0.0392
H 1.1013 -1.0737 2.8844
H 3.3022 1.0255 0.6466
N -4.3389 -0.4893 -0.2293
C -2.5112 1.3239 -1.1202
N -3.7199 1.7556 -0.7591
C -3.1240 -0.8976 -0.5946
H 1.1541 1.8414 -1.3641
C -0.2215 -1.3392 1.1509
H 3.7132 -0.8897 -0.8504
C 1.0201 -1.6861 1.9868
C -4.5658 0.8210 -0.3264
C 2.7626 -0.3585 -0.9056
S -0.5464 -0.5792 -1.5402
H 0.9352 0.9362 1.5375
H 1.6381 2.7707 0.0472
C 1.5399 1.7578 -0.3447
H 2.4702 -0.3267 -1.9589
H -5.5472 1.1623 -0.0263
H -0.6613 -2.2402 0.7249
C 2.8952 1.0604 -0.3658

## c1ncc(S[C@]23CCCC[C@@H]2OCC3)cn1, C12H16N2OS

Rotational constants (GHz): 0.928, 0.358, 0.295

32
C12H16N2OS
N 2.4870 -2.0860 2.8006
S 1.0368 0.8782 0.5140
C -0.6341 0.2308 0.0534
H -0.3982 1.7538 -3.5477
H 0.0377 2.6280 -1.2614
C -0.9428 2.2174 -1.5061
H -2.8088 1.1844 2.2828
C 2.4894 -1.4528 0.1516
C -1.4907 1.4320 -0.3435
H 0.9815 0.2275 -2.2425
C -1.3783 -0.1719 1.3215
H 0.0401 -1.6082 -0.8858
H -1.6036 3.0519 -1.7398
C -1.7843 1.1952 1.9099
H -0.7880 -0.7689 2.0133
C -0.5764 -0.7382 -1.1165
H -1.8702 0.9799 -2.9987
C -0.0710 -0.0272 -2.3764
H -2.4582 1.0061 -0.6591
C 1.8707 -0.9801 2.3817
H -1.5923 -1.1102 -1.2851
H 3.5589 -3.7278 2.1811
C 1.8220 -0.6105 1.0394
C 3.0644 -2.8237 1.8530
H -2.2599 -0.7521 1.0414
H 1.4060 -0.3573 3.1367
H 2.5277 -1.2149 -0.9044
H -1.1174 1.5096 2.7103
C -0.8547 1.2508 -2.6953
N 3.1074 -2.5660 0.5453
O -1.6717 2.1606 0.8508
H -0.1291 -0.7105 -3.2246

## c1ncc(S[C@H]2CCCCC[C@@H]3CCCCCC[C@H]32)[nH]1, C17H28N2S

Rotational constants (GHz): 0.320, 0.296, 0.204

48
C17H28N2S
H -1.6747 -0.7081 0.2418
H -2.7891 -1.9782 2.8147
N -1.0298 -2.3877 3.9725
C -2.2012 1.1202 -0.7734
C 3.0401 0.1276 -1.2547
H -1.5810 1.3705 -1.6356
H 0.8735 -1.9246 4.8067
H -1.9806 -2.0757 -3.2312
H -2.5158 2.0752 -0.3461
S -1.7640 0.9274 1.9078
H -4.1596 0.2864 -0.4436
H 3.7311 1.9654 1.6309
H -3.9415 -1.4356 -2.3068
H 2.8999 -0.3555 0.8614
C -1.8208 -1.2221 -2.5705
H -1.7109 -0.3568 -3.2319
H -0.6579 -2.1172 -0.9663
H 0.3156 0.4604 -2.2487
H 1.3791 1.5307 1.9687
H 1.0973 2.1184 -0.9879
C -3.4206 0.3402 -1.2460
C 0.4311 -0.3005 -1.4676
C -1.3516 0.3284 0.2265
C 0.0337 -1.6473 4.1933
H 2.0137 -1.2179 -2.5472
H 0.1043 -2.1067 -2.5245
C 3.4023 0.3773 0.2238
H 1.6120 3.1524 1.3712
H 1.9561 -1.6854 -0.8658
H -0.1894 2.4872 0.1231
H 2.8756 1.0799 -1.7640
C 0.6640 1.8249 -0.0297
C -0.4838 -1.4874 -1.8446
C -3.0921 -1.0777 -1.7226
H -3.0214 -1.7579 -0.8703
H 0.6326 0.2914 3.5766
H -3.8868 0.8943 -2.0638
N -0.0378 -0.4557 3.5521
C 1.6744 2.1009 1.0837
H 3.9137 -0.3113 -1.7391
C 1.8750 -0.8232 -1.5379
H 3.4746 2.5049 -0.0109
C -1.2413 -0.4209 2.8743
C -1.8305 -1.6289 3.1574
H 0.6463 -0.2318 0.6608
C 0.1408 0.3709 -0.1018
H 4.4699 0.1901 0.3458
C 3.1253 1.7888 0.7391